Computed vibrations (isolated molecules, harmonic)

**CN(C)[C@H]1C[C@H]2SCS[C@]2([N+](=O)[O-])[C@@H](F)[C@@H]1C(F)(F)F, C10H14F4N2O2S2**

Vibrational wavenumbers, cm⁻¹: 33, 43, 66, 72, 80, 114, 131, 137, 150, 165, 195, 226, 238, 243, 248, 263, 278, 292, 308, 330, 377, 381, 393, 432, 450, 473, 478, 508, 533, 564, 572, 586, 638, 696, 708, 753, 766, 816, 838, 869, 875, 889, 894, 976, 1008, 1049, 1055, 1076, 1091, 1105, 1115, 1120, 1130, 1155, 1161, 1175, 1190, 1197, 1220, 1230, 1235, 1265, 1281, 1296, 1319, 1336, 1339, 1359, 1370, 1390, 1392, 1418, 1424, 1451, 1472, 1479, 1489, 1496, 1504, 1515, 1528, 1616, 2952, 2967, 3036, 3043, 3060, 3067, 3076, 3085, 3085, 3123, 3131, 3136, 3144, 3151
Zero-point energy: 665.0 kJ/mol
Entropy at 298.15 K (vibrations below 60 cm^-1 counted as 60): 594.5 J/(mol K)
Rotational constants (GHz): 0.462, 0.236, 0.197

**CN(C)[C@H]1C[C@H]2SCS[C@@]2([N+](=O)[O-])[C@@H](F)[C@H]1C(F)(F)F, C10H14F4N2O2S2**

Vibrational wavenumbers, cm⁻¹: 36, 46, 68, 76, 93, 108, 124, 146, 163, 177, 179, 215, 232, 238, 246, 267, 280, 297, 298, 326, 346, 367, 409, 415, 451, 466, 497, 526, 539, 561, 611, 666, 700, 715, 732, 750, 771, 786, 806, 826, 885, 894, 900, 941, 995, 1004, 1049, 1072, 1082, 1100, 1103, 1118, 1124, 1141, 1156, 1176, 1192, 1205, 1216, 1226, 1243, 1257, 1308, 1315, 1328, 1337, 1356, 1366, 1370, 1381, 1399, 1426, 1436, 1452, 1472, 1482, 1493, 1497, 1511, 1514, 1529, 1612, 2949, 2964, 3050, 3064, 3072, 3076, 3079, 3084, 3089, 3100, 3118, 3124, 3150, 3172
Zero-point energy: 665.8 kJ/mol
Entropy at 298.15 K (vibrations below 60 cm^-1 counted as 60): 592.6 J/(mol K)
Rotational constants (GHz): 0.466, 0.239, 0.200